Reaction enthalpies from bond strengths (computed, gas phase, 298.15 K, bond dissociation enthalpies in kcal/mol, ±0.5 kcal/mol)

N#CCC=CCBr + C → CC#N + CC=CCBr; broken C-C in N#CCC=CCBr 104.3, C-H in C 104.7; formed C-C in CC#N 122.3, C-H in CC=CCBr 86.6; ΔH 209.0 - 208.9 = 0.1 kcal/mol

CC(=O)OC1CCN(N)C(=O)C1 + Cl → NN1CCC(Cl)CC1=O + CC(=O)O; broken C-O in CC(=O)OC1CCN(N)C(=O)C1 90.2, Cl-H in Cl 103.0; formed C-Cl in NN1CCC(Cl)CC1=O 84.7, O-H in CC(=O)O 109.3; ΔH 193.2 - 194.0 = -0.8 kcal/mol

C#CCCC=C + [H][H] → C#C + C=CCC; broken C-C in C#CCCC=C 125.2, H-H in [H][H] 104.1; formed C-H in C#C 133.2, C-H in C=CCC 101.6; ΔH 229.3 - 234.8 = -5.5 kcal/mol

CSC1CCCC(Cl)N1 + S → SC1CCCC(Cl)N1 + CS; broken C-S in CSC1CCCC(Cl)N1 68.4, S-H in S 90.9; formed C-S in SC1CCCC(Cl)N1 70.4, S-H in CS 86.1; ΔH 159.3 - 156.5 = 2.8 kcal/mol